# Conformers, calculated (isolated molecules, atoms numbered as in the SMILES, hydrogens last, ±0.4 kJ/mol)

## CO/C(CCO)=N/CCc1ccccc1

conformer: shape | ΔE (kJ/mol)
- 1: C1-O2-C3-C4 -177°; O2-C3-C4-C5 80°; C3-C4-C5-O6 73°; C4-C5-O6-H23 -73°; C3-N7-C8-C9 136° | 0.0
- 2: C1-O2-C3-C4 -177°; O2-C3-C4-C5 81°; C3-C4-C5-O6 -178°; C4-C5-O6-H23 67°; C3-N7-C8-C9 120° | 5.4
- 3: C1-O2-C3-C4 177°; O2-C3-C4-C5 -91°; C3-C4-C5-O6 176°; C4-C5-O6-H23 61°; C3-N7-C8-C9 103° | 8.0
- 4: C1-O2-C3-C4 179°; O2-C3-C4-C5 25°; C3-C4-C5-O6 -72°; C4-C5-O6-H23 61°; C3-N7-C8-C9 97° | 8.9
- 5: C1-O2-C3-C4 -179°; O2-C3-C4-C5 4°; C3-C4-C5-O6 -67°; C4-C5-O6-H23 65°; C3-N7-C8-C9 135° | 9.5

## CO/C(CCO)=N/CN

- 1: C1-O2-C3-C4 176°; O2-C3-C4-C5 -91°; C3-C4-C5-O6 -81°; C4-C5-O6-H17 59°; C3-N7-C8-N9 -95°; hydrogen bond O6-H···N9 1.90 Å | 0.0
- 2: C1-O2-C3-C4 -177°; O2-C3-C4-C5 83°; C3-C4-C5-O6 66°; C4-C5-O6-H17 -176°; C3-N7-C8-N9 -134° | 15.7
- 3: C1-O2-C3-C4 -178°; O2-C3-C4-C5 82°; C3-C4-C5-O6 179°; C4-C5-O6-H17 177°; C3-N7-C8-N9 174° | 17.2
- 4: C1-O2-C3-C4 -179°; O2-C3-C4-C5 -31°; C3-C4-C5-O6 -174°; C4-C5-O6-H17 -71°; C3-N7-C8-N9 173° | 20.4